# Isomers (calculated, gas phase, 298.15 K, ±0.2 kcal/mol)

## C10H14O2S

isomer: relative enthalpy (kcal/mol)
- C=CCC[C@H](O)[C@@H](O)c1cccs1: 0.0
- C=CCC[C@H](O)[C@H](O)c1cccs1: 0.8

## C20H26N2

- c1ncc2ccc(CCC[C@H]3CCC[C@H]4CC[C@H]4C3)cc2n1: 0.0
- c1ncc2ccc(CCC[C@H]3CCC[C@H]4CC[C@@H]4C3)cc2n1: 1.5
- c1ncc2ccc(CCC[C@H]3CCC[C@@H]4CC[C@@H]4C3)cc2n1: 1.5
- c1ncc2ccc(CCC[C@H]3CCC[C@@H]4CC[C@H]4C3)cc2n1: 1.6

## C9H10BNO4

- C/C(=C/B(O)O)c1ccc([N+](=O)[O-])cc1: 0.0
- C/C(=C\B(O)O)c1ccc([N+](=O)[O-])cc1: 0.1